## Calculated conformers of O=C(N[C@@H]1CCCNC1)[C@H]1CCCSCC1 (gas phase, atoms numbered as in the SMILES, hydrogens last, ±0.1 kcal/mol)

| conformer | shape | energy above the lowest (kcal/mol) |
| --- | --- | --- |
| 1 | O1-C2-N3-C4 0°; C2-N3-C4-C5 -158°; O1-C2-C10-C11 -47°; N3 on C4 equatorial | 0.00 |
| 2 | O1-C2-N3-C4 2°; C2-N3-C4-C5 -159°; O1-C2-C10-C11 -65°; N3 on C4 equatorial | 1.37 |
| 3 | O1-C2-N3-C4 5°; C2-N3-C4-C5 -159°; O1-C2-C10-C11 -82°; N3 on C4 equatorial | 1.53 |
| 4 | O1-C2-N3-C4 5°; C2-N3-C4-C5 -161°; O1-C2-C10-C11 127°; N3 on C4 equatorial | 1.78 |
| 5 | O1-C2-N3-C4 2°; C2-N3-C4-C5 61°; O1-C2-C10-C11 122°; N3 on C4 equatorial | 3.82 |